# Computed electron affinities of radicals (isolated molecules, 298.15 K, from a machine-learned potential, ±2 kJ/mol)

| radical | anion | electron affinity (kJ/mol) |
| --- | --- | --- |
| C1CCC2C[N]CC2C1 | C1CCC2C[N-]CC2C1 | 57 |